Calculated positions (Å), a relaxed molecule. Atoms in the order of the SMILES, hydrogens last

C#CC[C@@H]1CCC=C[C@H]1C(=O)O

Bonds of each atom but hydrogen, with their lengths:
C1: C2 1.206, H13 1.061
C2: C1 1.206, C3 1.460
C3: C2 1.460, C4 1.536, H14 1.093, H15 1.092
C4: C3 1.536, C5 1.527, C9 1.528, H16 1.091
C5: C4 1.527, C6 1.525, H17 1.090, H18 1.091
C6: C5 1.525, C7 1.499, H19 1.094, H20 1.090
C7: C6 1.499, C8 1.334, H21 1.083
C8: C7 1.334, C9 1.511, H22 1.081
C9: C4 1.528, C8 1.511, C10 1.512, H23 1.095
C10: C9 1.512, O11 1.203, O12 1.350
O11: C10 1.203
O12: C10 1.350, H24 0.965

Angles: C1–C2–C3 178°, C2–C3–C4 113°, C3–C4–C5 111°, C3–C4–C9 110°, C5–C4–C9 110°, C4–C5–C6 112°, C5–C6–C7 112°, C6–C7–C8 124°, C7–C8–C9 123°, C4–C9–C8 113°, C4–C9–C10 112°, C8–C9–C10 110°, C9–C10–O11 126°, C9–C10–O12 111°, O11–C10–O12 122°

atom x y z
C1 0.743 0.184 3.673
C2 0.142 0.535 2.688
C3 -0.552 0.944 1.470
C4 0.308 0.765 0.210
C5 -0.388 1.356 -1.014
C6 -1.705 0.649 -1.316
C7 -1.571 -0.841 -1.221
C8 -0.532 -1.456 -0.653
C9 0.620 -0.713 -0.018
C10 1.866 -0.900 -0.854
O11 2.502 -0.031 -1.391
O12 2.207 -2.203 -0.941
H13 1.263 -0.116 4.548
H14 -1.475 0.366 1.379
H15 -0.840 1.994 1.558
H16 1.250 1.292 0.366
H17 0.283 1.256 -1.867
H18 -0.559 2.423 -0.862
H19 -2.491 0.982 -0.631
H20 -2.053 0.920 -2.313
H21 -2.373 -1.444 -1.629
H22 -0.486 -2.536 -0.629
H23 0.842 -1.189 0.943
H24 2.996 -2.239 -1.496